**Computed effects of one substituent (isolated molecules, 298.15 K, machine-learned potential, ±0.6 kcal/mol)**

Bond dissociation enthalpy:

substituent	molecule	product	bond dissociation enthalpy (kcal/mol)
vinyl	C=CCNS(=O)(=O)CC(=O)OC	C=C[CH]NS(=O)(=O)CC(=O)OC + [H]	80.8
acetyl	COC(=O)CS(=O)(=O)NCC(C)=O	COC(=O)CS(=O)(=O)N[CH]C(C)=O + [H]	84.3
ethynyl	C#CCNS(=O)(=O)CC(=O)OC	C#C[CH]NS(=O)(=O)CC(=O)OC + [H]	85.0
carboxy	COC(=O)CS(=O)(=O)NCC(=O)O	COC(=O)CS(=O)(=O)N[CH]C(=O)O + [H]	87.7
cyano	COC(=O)CS(=O)(=O)NCC#N	COC(=O)CS(=O)(=O)N[CH]C#N + [H]	88.4
amino	COC(=O)CS(=O)(=O)NCN	COC(=O)CS(=O)(=O)N[CH]N + [H]	91.8
hydroxymethyl	COC(=O)CS(=O)(=O)NCCO	COC(=O)CS(=O)(=O)N[CH]CO + [H]	93.4
benzyl	COC(=O)CS(=O)(=O)NCCc1ccccc1	COC(=O)CS(=O)(=O)N[CH]Cc1ccccc1 + [H]	94.3
ethyl	CCCNS(=O)(=O)CC(=O)OC	CC[CH]NS(=O)(=O)CC(=O)OC + [H]	94.7
methoxy	COCNS(=O)(=O)CC(=O)OC	CO[CH]NS(=O)(=O)CC(=O)OC + [H]	95.5
H	CNS(=O)(=O)CC(=O)OC	[CH2]NS(=O)(=O)CC(=O)OC + [H]	95.9
methylsulfonyl	COC(=O)CS(=O)(=O)NCS(C)(=O)=O	COC(=O)CS(=O)(=O)N[CH]S(C)(=O)=O + [H]	96.0

Deprotonation enthalpy:

substituent	molecule	product	deprotonation enthalpy (kcal/mol)
chloromethyl	NCC(CCl)CC1CCC1	[NH-]CC(CCl)CC1CCC1	386.0
trifluoromethyl	NCC(CC1CCC1)C(F)(F)F	[NH-]CC(CC1CCC1)C(F)(F)F	386.0
amino	NCC(N)CC1CCC1	[NH-]CC(N)CC1CCC1	389.1
phenyl	NCC(CC1CCC1)c1ccccc1	[NH-]CC(CC1CCC1)c1ccccc1	390.0
4-methylphenyl	Cc1ccc(C(CN)CC2CCC2)cc1	Cc1ccc(C(C[NH-])CC2CCC2)cc1	391.0
H	NCCCC1CCC1	[NH-]CCCC1CCC1	395.9

Proton affinity:

substituent	molecule	product	proton affinity (kcal/mol)
nitro	COC(N)C(=O)NC[N+](=O)[O-]	COC([NH3+])C(=O)NC[N+](=O)[O-]	212.8
cyano	COC(N)C(=O)NCC#N	COC([NH3+])C(=O)NCC#N	213.1
fluoro	COC(N)C(=O)NCF	COC([NH3+])C(=O)NCF	215.0
bromo	COC(N)C(=O)NCBr	COC([NH3+])C(=O)NCBr	215.2
trifluoromethyl	COC(N)C(=O)NCC(F)(F)F	COC([NH3+])C(=O)NCC(F)(F)F	215.2
hydroxy	COC(N)C(=O)NCO	COC([NH3+])C(=O)NCO	216.6
formyl	COC(N)C(=O)NCC=O	COC([NH3+])C(=O)NCC=O	219.5
H	CNC(=O)C(N)OC	CNC(=O)C([NH3+])OC	220.4
acetyl	COC(N)C(=O)NCC(C)=O	COC([NH3+])C(=O)NCC(C)=O	223.4
carbamoyl	COC(N)C(=O)NCC(N)=O	COC([NH3+])C(=O)NCC(N)=O	224.6
acetamido	COC(N)C(=O)NCNC(C)=O	COC([NH3+])C(=O)NCNC(C)=O	225.0
benzyl	COC(N)C(=O)NCCc1ccccc1	COC([NH3+])C(=O)NCCc1ccccc1	225.1